Bond dissociation enthalpy by substituent (calculated, gas phase, 298.15 K, from a machine-learned potential, ±0.02 eV)

| substituent | molecule | product | bond dissociation enthalpy (eV) |
| --- | --- | --- | --- |
| cyclopropyl | CP(C)(=O)c1ccc(C2CC2)cc1 | CP(C)(=O)c1[c]cc(C2CC2)cc1 + [H] | 4.824 |
| phenyl | CP(C)(=O)c1ccc(-c2ccccc2)cc1 | CP(C)(=O)c1[c]cc(-c2ccccc2)cc1 + [H] | 4.828 |
| H | CP(C)(=O)c1ccccc1 | CP(C)(=O)c1[c]cccc1 + [H] | 4.830 |
| methylthio | CSc1ccc(P(C)(C)=O)cc1 | CSc1c[c]c(P(C)(C)=O)cc1 + [H] | 4.832 |
| methoxy | COc1ccc(P(C)(C)=O)cc1 | COc1c[c]c(P(C)(C)=O)cc1 + [H] | 4.836 |
| carboxy | CP(C)(=O)c1ccc(C(=O)O)cc1 | CP(C)(=O)c1[c]cc(C(=O)O)cc1 + [H] | 4.847 |
| trifluoromethyl | CP(C)(=O)c1ccc(C(F)(F)F)cc1 | CP(C)(=O)c1[c]cc(C(F)(F)F)cc1 + [H] | 4.856 |
| methoxycarbonyl | COC(=O)c1ccc(P(C)(C)=O)cc1 | COC(=O)c1c[c]c(P(C)(C)=O)cc1 + [H] | 4.991 |

| substituent | molecule | product | bond dissociation enthalpy (eV) |
| --- | --- | --- | --- |
| ethynyl | C#CCOC(=O)CC(F)(F)F | C#C[CH]OC(=O)CC(F)(F)F + [H] | 3.815 |
| formyl | O=CCOC(=O)CC(F)(F)F | O=C[CH]OC(=O)CC(F)(F)F + [H] | 3.889 |
| trimethylsilyl | C[Si](C)(C)COC(=O)CC(F)(F)F | C[Si](C)(C)[CH]OC(=O)CC(F)(F)F + [H] | 4.103 |
| methylthio | CSCOC(=O)CC(F)(F)F | CS[CH]OC(=O)CC(F)(F)F + [H] | 4.107 |
| mercapto | O=C(CC(F)(F)F)OCS | O=C(CC(F)(F)F)O[CH]S + [H] | 4.220 |
| amino | NCOC(=O)CC(F)(F)F | N[CH]OC(=O)CC(F)(F)F + [H] | 4.267 |
| methoxy | COCOC(=O)CC(F)(F)F | CO[CH]OC(=O)CC(F)(F)F + [H] | 4.268 |
| hydroxy | O=C(CC(F)(F)F)OCO | O=C(CC(F)(F)F)O[CH]O + [H] | 4.274 |
| chloro | O=C(CC(F)(F)F)OCCl | O=C(CC(F)(F)F)O[CH]Cl + [H] | 4.275 |
| ethyl | CCCOC(=O)CC(F)(F)F | CC[CH]OC(=O)CC(F)(F)F + [H] | 4.277 |
| acetamido | CC(=O)NCOC(=O)CC(F)(F)F | CC(=O)N[CH]OC(=O)CC(F)(F)F + [H] | 4.283 |
| benzyl | O=C(CC(F)(F)F)OCCc1ccccc1 | O=C(CC(F)(F)F)O[CH]Cc1ccccc1 + [H] | 4.284 |
| aminomethyl | NCCOC(=O)CC(F)(F)F | NC[CH]OC(=O)CC(F)(F)F + [H] | 4.287 |
| isopropyl | CC(C)COC(=O)CC(F)(F)F | CC(C)[CH]OC(=O)CC(F)(F)F + [H] | 4.293 |
| hydroxymethyl | O=C(CC(F)(F)F)OCCO | O=C(CC(F)(F)F)O[CH]CO + [H] | 4.325 |
| methylsulfonyl | CS(=O)(=O)COC(=O)CC(F)(F)F | CS(=O)(=O)[CH]OC(=O)CC(F)(F)F + [H] | 4.333 |
| H | COC(=O)CC(F)(F)F | [CH2]OC(=O)CC(F)(F)F + [H] | 4.337 |
| nitro | O=C(CC(F)(F)F)OC[N+](=O)[O-] | O=C(CC(F)(F)F)O[CH][N+](=O)[O-] + [H] | 4.367 |
| acetoxy | CC(=O)OCOC(=O)CC(F)(F)F | CC(=O)O[CH]OC(=O)CC(F)(F)F + [H] | 4.402 |
| fluoro | O=C(CC(F)(F)F)OCF | O=C(CC(F)(F)F)O[CH]F + [H] | 4.409 |

| substituent | molecule | product | bond dissociation enthalpy (eV) |
| --- | --- | --- | --- |
| aminomethyl | CC(=O)CC(O)CCN | CC(=O)C[C](O)CCN + [H] | 3.952 |
| dimethylamino | CC(=O)CC(O)CN(C)C | CC(=O)C[C](O)CN(C)C + [H] | 3.968 |
| chloro | CC(=O)CC(O)CCl | CC(=O)C[C](O)CCl + [H] | 3.971 |
| nitro | CC(=O)CC(O)C[N+](=O)[O-] | CC(=O)C[C](O)C[N+](=O)[O-] + [H] | 3.979 |
| methylthio | CSCC(O)CC(C)=O | CSC[C](O)CC(C)=O + [H] | 3.979 |
| mercapto | CC(=O)CC(O)CS | CC(=O)C[C](O)CS + [H] | 3.979 |
| acetoxy | CC(=O)CC(O)COC(C)=O | CC(=O)C[C](O)COC(C)=O + [H] | 3.993 |
| tert-butyl | CC(=O)CC(O)CC(C)(C)C | CC(=O)C[C](O)CC(C)(C)C + [H] | 4.001 |
| fluoro | CC(=O)CC(O)CF | CC(=O)C[C](O)CF + [H] | 4.003 |
| methoxycarbonyl | COC(=O)CC(O)CC(C)=O | COC(=O)C[C](O)CC(C)=O + [H] | 4.039 |
| carbamoyl | CC(=O)CC(O)CC(N)=O | CC(=O)C[C](O)CC(N)=O + [H] | 4.042 |
| isopropyl | CC(=O)CC(O)CC(C)C | CC(=O)C[C](O)CC(C)C + [H] | 4.042 |
| H | CC(=O)CC(C)O | C[C](O)CC(C)=O + [H] | 4.055 |
| formyl | CC(=O)CC(O)CC=O | CC(=O)C[C](O)CC=O + [H] | 4.056 |
| vinyl | C=CCC(O)CC(C)=O | C=CC[C](O)CC(C)=O + [H] | 4.057 |
| carboxy | CC(=O)CC(O)CC(=O)O | CC(=O)C[C](O)CC(=O)O + [H] | 4.057 |
| amino | CC(=O)CC(O)CN | CC(=O)C[C](O)CN + [H] | 4.076 |
| methoxy | COCC(O)CC(C)=O | COC[C](O)CC(C)=O + [H] | 4.086 |
| cyano | CC(=O)CC(O)CC#N | CC(=O)C[C](O)CC#N + [H] | 4.086 |
| hydroxy | CC(=O)CC(O)CO | CC(=O)C[C](O)CO + [H] | 4.100 |